Calculated geometry and vibrations (gas phase, Å, at the energy minimum):

C=C/C=C(\CO)C(=O)CC, C8H12O2:

Harmonic vibrations (cm^-1): 50, 74, 96, 122, 136, 177, 227, 234, 264, 328, 355, 401, 444, 518, 528, 637, 666, 688, 769, 818, 926, 938, 948, 992, 999, 1016, 1033, 1078, 1097, 1108, 1177, 1226, 1280, 1291, 1327, 1358, 1380, 1411, 1423, 1438, 1463, 1470, 1501, 1506, 1508, 1637, 1688, 1710, 3028, 3040, 3057, 3078, 3135, 3137, 3141, 3149, 3161, 3196, 3248, 3800
Zero-point energy: 116.7 kcal/mol
Entropy at 298.15 K (vibrations below 60 cm^-1 counted as 60): 439.0 J/(mol K)
Rotational constants (GHz): 1.649, 0.866, 0.589

22
C=C/C=C(\CO)C(=O)CC
C 2.350 -0.198 -2.837
C 2.039 -0.599 -1.596
C 0.868 -0.100 -0.901
C 0.470 -0.422 0.347
C 1.194 -1.368 1.267
O 0.422 -2.519 1.561
C -0.777 0.151 0.920
O -1.140 -0.213 2.029
C -1.586 1.165 0.141
C -2.807 1.642 0.906
H 3.221 -0.579 -3.348
H 1.734 0.519 -3.362
H 2.672 -1.320 -1.099
H 0.267 0.600 -1.471
H 2.117 -1.722 0.818
H 1.451 -0.835 2.186
H -0.337 -2.198 2.057
H -0.933 2.003 -0.115
H -1.877 0.709 -0.807
H -3.460 0.808 1.152
H -2.519 2.116 1.841
H -3.369 2.360 0.311

C=C/C=C(/C#N)C(=O)S, C6H5NOS:

Harmonic vibrations (cm^-1): 28, 114, 132, 163, 172, 278, 297, 338, 388, 444, 495, 502, 569, 628, 661, 717, 888, 951, 969, 972, 1042, 1049, 1139, 1241, 1313, 1362, 1454, 1611, 1662, 1732, 2270, 2709, 3149, 3157, 3236, 3254
Zero-point energy: 58.7 kcal/mol
Entropy at 298.15 K (vibrations below 60 cm^-1 counted as 60): 400.7 J/(mol K)
Rotational constants (GHz): 2.184, 0.943, 0.659

14
C=C/C=C(/C#N)C(=O)S
C -0.017 -2.839 0.235
C -0.181 -1.524 0.445
C 0.312 -0.574 -0.525
C 0.235 0.780 -0.485
C 0.811 1.519 -1.570
N 1.278 2.119 -2.444
C -0.410 1.555 0.615
O -0.937 1.043 1.572
S -0.336 3.319 0.391
H 0.478 -3.207 -0.655
H -0.374 -3.569 0.945
H -0.675 -1.154 1.329
H 0.809 -1.000 -1.390
H -0.993 3.533 1.537

C=C/C=C(\C#N)C(=O)S, C6H5NOS:

Harmonic vibrations (cm^-1): 41, 119, 119, 131, 195, 273, 278, 352, 381, 430, 455, 524, 563, 683, 692, 724, 868, 946, 957, 974, 1008, 1028, 1178, 1229, 1325, 1346, 1460, 1618, 1667, 1737, 2270, 2711, 3154, 3175, 3183, 3254
Zero-point energy: 58.7 kcal/mol
Entropy at 298.15 K (vibrations below 60 cm^-1 counted as 60): 402.5 J/(mol K)
Rotational constants (GHz): 2.407, 0.869, 0.639

14
C=C/C=C(\C#N)C(=O)S
C -1.878 -1.455 -1.711
C -0.729 -1.219 -1.062
C -0.546 -0.033 -0.262
C 0.577 0.275 0.422
C 1.719 -0.585 0.405
N 2.644 -1.283 0.391
C 0.624 1.544 1.210
O -0.309 2.307 1.256
S 2.157 1.819 2.060
H -2.705 -0.761 -1.651
H -2.012 -2.344 -2.309
H 0.093 -1.920 -1.127
H -1.363 0.676 -0.191
H 1.728 2.979 2.569

CC(=O)NCC#CBr, C5H6BrNO:

Harmonic vibrations (cm^-1): 5, 51, 56, 126, 160, 196, 244, 332, 353, 368, 471, 562, 623, 644, 968, 995, 1009, 1060, 1070, 1146, 1255, 1271, 1380, 1410, 1478, 1495, 1512, 1542, 1748, 2284, 3049, 3058, 3092, 3136, 3160, 3670
Zero-point energy: 64.3 kcal/mol
Entropy at 298.15 K (vibrations below 60 cm^-1 counted as 60): 422.5 J/(mol K)
Rotational constants (GHz): 6.382, 0.337, 0.322

14
CC(=O)NCC#CBr
C -0.817 0.347 2.352
C -1.093 0.138 0.884
O -2.212 -0.054 0.444
N -0.004 0.142 0.073
C -0.161 -0.088 -1.351
C 1.134 -0.353 -1.971
C 2.210 -0.565 -2.471
Br 3.797 -0.895 -3.233
H 0.161 0.787 2.538
H -1.592 0.986 2.764
H -0.870 -0.617 2.854
H 0.910 0.333 0.439
H -0.833 -0.933 -1.494
H -0.632 0.773 -1.829

COC(=O)[C@@H]1C[C@H](C=O)CO1, C7H10O4:

Harmonic vibrations (cm^-1): 31, 74, 95, 121, 128, 158, 230, 241, 325, 341, 368, 409, 588, 660, 678, 740, 809, 838, 884, 927, 953, 961, 1004, 1013, 1033, 1086, 1130, 1154, 1186, 1201, 1215, 1222, 1247, 1254, 1297, 1323, 1346, 1388, 1408, 1422, 1480, 1491, 1498, 1508, 1528, 1779, 1800, 2936, 3046, 3058, 3069, 3088, 3109, 3118, 3149, 3154, 3185
Zero-point energy: 106.5 kcal/mol
Entropy at 298.15 K (vibrations below 60 cm^-1 counted as 60): 430.9 J/(mol K)
Rotational constants (GHz): 1.647, 1.021, 0.809

21
COC(=O)[C@@H]1C[C@H](C=O)CO1
C -1.641 1.802 -2.057
O -0.539 1.808 -1.138
C -0.693 0.998 -0.086
O -1.686 0.355 0.141
C 0.575 0.945 0.749
C 1.562 -0.051 0.138
C 1.006 -1.374 0.659
C 0.059 -2.034 -0.322
O 0.032 -1.799 -1.504
C 0.302 -0.986 1.976
O 0.305 0.441 2.034
H -1.373 2.504 -2.837
H -2.552 2.113 -1.553
H -1.776 0.804 -2.464
H 0.983 1.948 0.849
H 2.553 0.142 0.542
H 1.596 -0.021 -0.948
H 1.795 -2.105 0.849
H -0.616 -2.790 0.116
H 0.833 -1.347 2.854
H -0.726 -1.353 2.000

C=CC/C=N/OC(=O)Cc1ccc(C#N)cc1, C13H12N2O2:

Harmonic vibrations (cm^-1): 7, 25, 46, 52, 69, 90, 103, 123, 146, 162, 240, 254, 298, 349, 380, 405, 408, 416, 464, 467, 522, 548, 556, 594, 656, 659, 686, 721, 777, 829, 855, 858, 889, 891, 946, 950, 954, 974, 980, 994, 1000, 1022, 1042, 1084, 1127, 1149, 1172, 1200, 1217, 1228, 1254, 1285, 1303, 1310, 1324, 1329, 1356, 1371, 1445, 1458, 1473, 1478, 1548, 1613, 1659, 1685, 1700, 1824, 2280, 3050, 3087, 3103, 3137, 3146, 3152, 3156, 3182, 3190, 3208, 3212, 3242
Zero-point energy: 140.3 kcal/mol
Entropy at 298.15 K (vibrations below 60 cm^-1 counted as 60): 545.6 J/(mol K)
Rotational constants (GHz): 0.474, 0.365, 0.229

29
C=CC/C=N/OC(=O)Cc1ccc(C#N)cc1
C 1.198 -2.228 -3.492
C 0.783 -1.875 -2.278
C 1.330 -2.453 -1.002
C 2.020 -1.394 -0.205
N 1.495 -1.006 0.887
O 2.299 0.015 1.458
C 1.676 0.706 2.458
O 2.305 1.558 3.017
C 0.226 0.390 2.743
C -0.664 0.903 1.635
C -0.613 2.248 1.270
C -1.417 2.735 0.250
C -2.287 1.870 -0.416
C -3.117 2.363 -1.477
N -3.785 2.757 -2.337
C -2.350 0.523 -0.054
C -1.537 0.049 0.965
H 0.779 -1.781 -4.381
H 1.966 -2.979 -3.626
H 0.016 -1.116 -2.167
H 0.528 -2.873 -0.395
H 2.039 -3.249 -1.236
H 2.932 -0.936 -0.579
H 0.089 -0.680 2.866
H -0.003 0.898 3.678
H 0.066 2.916 1.784
H -1.375 3.776 -0.034
H -3.028 -0.139 -0.572
H -1.572 -0.997 1.237